Bond dissociation enthalpy by substituent (calculated, gas phase, 298.15 K, from a machine-learned potential, ±2 kJ/mol):

| substituent | molecule | product | bond dissociation enthalpy (kJ/mol) |
| --- | --- | --- | --- |
| phenyl | Clc1cnc(-c2ccccc2)cn1 | Clc1[c]nc(-c2ccccc2)cn1 + [H] | 453 |
| ethynyl | C#Cc1cnc(Cl)cn1 | C#Cc1cnc(Cl)[c]n1 + [H] | 454 |
| H | Clc1cnccn1 | Clc1[c]nccn1 + [H] | 455 |
| methoxycarbonyl | COC(=O)c1cnc(Cl)cn1 | COC(=O)c1cnc(Cl)[c]n1 + [H] | 455 |
| methylthio | CSc1cnc(Cl)cn1 | CSc1cnc(Cl)[c]n1 + [H] | 456 |
| mercapto | Sc1cnc(Cl)cn1 | Sc1cnc(Cl)[c]n1 + [H] | 457 |
| hydroxymethyl | OCc1cnc(Cl)cn1 | OCc1cnc(Cl)[c]n1 + [H] | 458 |
| carboxy | O=C(O)c1cnc(Cl)cn1 | O=C(O)c1cnc(Cl)[c]n1 + [H] | 462 |

| substituent | molecule | product | bond dissociation enthalpy (kJ/mol) |
| --- | --- | --- | --- |
| phenyl | CC(=O)Nc1ccnc(-c2ccccc2)c1 | CC(=O)Nc1[c]c(-c2ccccc2)ncc1 + [H] | 468 |
| hydroxymethyl | CC(=O)Nc1ccnc(CO)c1 | CC(=O)Nc1[c]c(CO)ncc1 + [H] | 476 |
| mercapto | CC(=O)Nc1ccnc(S)c1 | CC(=O)Nc1[c]c(S)ncc1 + [H] | 476 |
| bromo | CC(=O)Nc1ccnc(Br)c1 | CC(=O)Nc1[c]c(Br)ncc1 + [H] | 479 |
| hydroxy | CC(=O)Nc1ccnc(O)c1 | CC(=O)Nc1[c]c(O)ncc1 + [H] | 482 |
| acetyl | CC(=O)Nc1ccnc(C(C)=O)c1 | CC(=O)Nc1[c]c(C(C)=O)ncc1 + [H] | 482 |
| nitro | CC(=O)Nc1ccnc([N+](=O)[O-])c1 | CC(=O)Nc1[c]c([N+](=O)[O-])ncc1 + [H] | 483 |
| methylsulfonyl | CC(=O)Nc1ccnc(S(C)(=O)=O)c1 | CC(=O)Nc1[c]c(S(C)(=O)=O)ncc1 + [H] | 485 |